Deprotonation enthalpies, computed (isolated molecules, 298.15 K, ±2 kJ/mol)

COC(=O)c1c[nH]c(OC(C)=O)n1:

ion formed	atom	deprotonation enthalpy (kJ/mol)
COC(=O)c1c[n-]c(OC(C)=O)n1	N	1377
[CH2-]C(=O)Oc1nc(C(=O)OC)c[nH]1	C	1454

COC(=O)c1c[nH]c(S(C)(=O)=O)n1:

ion formed	atom	deprotonation enthalpy (kJ/mol)
COC(=O)c1c[n-]c(S(C)(=O)=O)n1	N	1355
[CH2-]S(=O)(=O)c1nc(C(=O)OC)c[nH]1	C	1481

COC(=O)c1c[nH]c(S)n1:

ion formed	atom	deprotonation enthalpy (kJ/mol)
COC(=O)c1c[nH]c([S-])n1	S	1372
COC(=O)c1c[n-]c(S)n1	N	1387

COC(=O)c1c[nH]c(SC)n1:

ion formed	atom	deprotonation enthalpy (kJ/mol)
COC(=O)c1c[n-]c(SC)n1	N	1396

COC(=O)c1c[nH]c([N+](=O)[O-])n1:

ion formed	atom	deprotonation enthalpy (kJ/mol)
COC(=O)c1c[n-]c([N+](=O)[O-])n1	N	1339

COC(=O)c1nc(Br)c[nH]1:

ion formed	atom	deprotonation enthalpy (kJ/mol)
COC(=O)c1nc(Br)c[n-]1	N	1391